Calculated dissociation curves of guanidinium (NC(N)=[NH2+]) and furan (c1ccoc1), H···O (isolated molecules, molecules kept rigid in the shapes that they have in contact, zero with the same shapes far apart, machine-learned potential, ±0.004 eV)

distance (Å)  energy (eV)
1.63          -0.427
1.83          -0.576
2.03          -0.611
2.23          -0.590
2.43          -0.544
2.73          -0.461
3.03          -0.379
3.53          -0.270
4.03          -0.194
5.03          -0.111
6.03          -0.070
8.03          -0.037